Tautomers, computed (isolated molecules, 298.15 K, ±0.4 kcal/mol)

tautomer A: tautomer B, ΔH (A to B) (kcal/mol), ΔG (A to B) (kcal/mol)
- C=CPCC(=N)O: C=CPCC(N)=O, -13.0, -13.5
- C=CPC=C(N)O: C=CPCC(N)=O, -17.2, -17.9
- C=C(O)OCPC#CC: CC#CPCOC(C)=O, -26.2, -26.7
- C=C(O)CCP: CC(=O)CCP, -11.7, -12.1
- CC(O)=CCP: CC(=O)CCP, -10.4, -10.6
- CC(O)=CCPC#N: CC(=O)CCPC#N, -10.9, -10.9
- C=C(O)CCPC#N: CC(=O)CCPC#N, -11.8, -12.4
- CC(O)=CCPC(=O)O: CC(=O)CCPC(=O)O, -7.6, -8.8
- C=C(O)CCPC(=O)O: CC(=O)CCPC(=O)O, -12.1, -13.5
- C=C(O)CCPC=O: CC(=O)CCPC=O, -12.3, -13.7
- CC(O)=CCPC=O: CC(=O)CCPC=O, -7.3, -8.6